Conformers of O=C(O)C/C=C(\c1ccc([N+](=O)[O-])cc1)C1CC1 (calculated, gas phase, atoms numbered as in the SMILES, hydrogens last, ±0.004 eV)

{"conformer": "1", "shape": "O1-C2-O3-H19 -1°; O1-C2-C4-C5 -21°; C2-C4-C5-C6 102°; C5-C6-C7-C8 -62°; C9-C10-N11-O12 -178°", "delta_e_ev": 0.000}
{"conformer": "2", "shape": "O1-C2-O3-H19 1°; O1-C2-C4-C5 10°; C2-C4-C5-C6 -106°; C5-C6-C7-C8 -80°; C9-C10-N11-O12 0°", "delta_e_ev": 0.034}
{"conformer": "3", "shape": "O1-C2-O3-H19 0°; O1-C2-C4-C5 -6°; C2-C4-C5-C6 -136°; C5-C6-C7-C8 -57°; C9-C10-N11-O12 1°", "delta_e_ev": 0.038}